## Enthalpies of homolysis, computed (isolated molecules, 298.15 K, some bonds left out, ±0.6 kcal/mol)

### C#CC#CC(O)c1nnc(NN)o1

| bond | radicals formed | enthalpy of homolysis (kcal/mol) |
| --- | --- | --- |
| C-C | [C]#C + [C]#CC(O)c1nnc(NN)o1 | 162.4 |
| C-C | [C]#CC#C + NNc1nnc([CH]O)o1 | 102.2 |
| C-O | C#CC#C[CH]c1nnc(NN)o1 + [OH] | 68.5 |
| C-C | C#CC#C[CH]O + NNc1nn[c]o1 | 91.5 |
| C-N | C#CC#CC(O)c1nn[c]o1 + [NH]N | 97.2 |
| N-N | C#CC#CC(O)c1nnc([NH])o1 + [NH2] | 55.4 |
| C-H | [C]#CC#CC(O)c1nnc(NN)o1 + [H] | 131.9 |
| C-H | C#CC#C[C](O)c1nnc(NN)o1 + [H] | 71.0 |
| O-H | C#CC#CC([O])c1nnc(NN)o1 + [H] | 109.7 |
| N-H | C#CC#CC(O)c1nnc([N]N)o1 + [H] | 75.7 |
| N-H | C#CC#CC(O)c1nnc(N[NH])o1 + [H] | 85.0 |

### C#CC#CN1CCCO1

| bond | radicals formed | enthalpy of homolysis (kcal/mol) |
| --- | --- | --- |
| C-C | [C]#C + [C]#CN1CCCO1 | 142.9 |
| C-N | [C]#CC#C + C1C[N]OC1 | 95.0 |
| C-H | [C]#CC#CN1CCCO1 + [H] | 119.5 |
| C-H | C#CC#CN1[CH]CCO1 + [H] | 95.8 |
| C-H | C#CC#CN1C[CH]CO1 + [H] | 99.5 |
| C-H | C#CC#CN1CC[CH]O1 + [H] | 95.8 |

### C#CC#Cc1nc(C(C)=O)oc1OC(F)(F)F

| bond | radicals formed | enthalpy of homolysis (kcal/mol) |
| --- | --- | --- |
| C-C | [C]#C + [C]#Cc1nc(C(C)=O)oc1OC(F)(F)F | 160.0 |
| C-C | [C]#CC#C + CC(=O)c1n[c]c(OC(F)(F)F)o1 | 145.0 |
| C-C | C#CC#Cc1n[c]oc1OC(F)(F)F + C[C]=O | 104.1 |
| C-C | C#CC#Cc1nc([C]=O)oc1OC(F)(F)F + [CH3] | 89.7 |
| C-O | C#CC#Cc1[c]oc(C(C)=O)n1 + [O]C(F)(F)F | 113.8 |
| C-O | C#CC#Cc1nc(C(C)=O)oc1[O] + F[C](F)F | 56.5 |
| C-F | C#CC#Cc1nc(C(C)=O)oc1O[C](F)F + [F] | 126.1 |
| C-H | [C]#CC#Cc1nc(C(C)=O)oc1OC(F)(F)F + [H] | 129.3 |
| C-H | C#CC#Cc1nc(C([CH2])=O)oc1OC(F)(F)F + [H] | 94.6 |

### C#CC#Cc1ncns1

| bond | radicals formed | enthalpy of homolysis (kcal/mol) |
| --- | --- | --- |
| C-C | [C]#C + [C]#Cc1ncns1 | 163.6 |
| C-C | [C]#CC#C + [c]1ncns1 | 137.4 |
| C-H | [C]#CC#Cc1ncns1 + [H] | 131.8 |
| C-H | C#CC#Cc1n[c]ns1 + [H] | 113.8 |

### C#CC(=C(CCC(Br)N1CCC1)c1nnco1)c1nnc(SC)s1

| bond | radicals formed | enthalpy of homolysis (kcal/mol) |
| --- | --- | --- |
| C-C | [C]#C + CSc1nnc([C]=C(CCC(Br)N2CCC2)c2nnco2)s1 | 129.5 |
| C-C | C#CC(=[C]c1nnco1)c1nnc(SC)s1 + [CH2]CC(Br)N1CCC1 | 105.2 |
| C-C | C#CC(=C(C[CH2])c1nnco1)c1nnc(SC)s1 + Br[CH]N1CCC1 | 93.0 |
| C-Br | C#CC(=C(CC[CH]N1CCC1)c1nnco1)c1nnc(SC)s1 + [Br] | 70.7 |
| C-N | C#CC(=C(CC[CH]Br)c1nnco1)c1nnc(SC)s1 + C1C[N]C1 | 90.1 |
| C-C | C#CC(=[C]CCC(Br)N1CCC1)c1nnc(SC)s1 + [c]1nnco1 | 125.8 |
| C-C | C#C[C]=C(CCC(Br)N1CCC1)c1nnco1 + CSc1nn[c]s1 | 106.8 |
| C-S | C#CC(=C(CCC(Br)N1CCC1)c1nnco1)c1nn[c]s1 + C[S] | 89.2 |
| C-S | C#CC(=C(CCC(Br)N1CCC1)c1nnco1)c1nnc([S])s1 + [CH3] | 70.5 |
| C-H | [C]#CC(=C(CCC(Br)N1CCC1)c1nnco1)c1nnc(SC)s1 + [H] | 127.7 |
| C-H | C#CC(=C([CH]CC(Br)N1CCC1)c1nnco1)c1nnc(SC)s1 + [H] | 87.8 |
| C-H | C#CC(=C(CC[C](Br)N1CCC1)c1nnco1)c1nnc(SC)s1 + [H] | 98.4 |
| C-H | C#CC(=C(CCC(Br)N1[CH]CC1)c1nnco1)c1nnc(SC)s1 + [H] | 95.1 |
| C-H | C#CC(=C(CCC(Br)N1C[CH]C1)c1nnco1)c1nnc(SC)s1 + [H] | 102.7 |
| C-H | C#CC(=C(CCC(Br)N1CCC1)c1nn[c]o1)c1nnc(SC)s1 + [H] | 121.1 |
| C-H | C#CC(=C(CCC(Br)N1CCC1)c1nnco1)c1nnc(S[CH2])s1 + [H] | 96.2 |